Electron affinities of radicals, computed (isolated molecules, 298.15 K, ±0.5 kcal/mol)

radical	anion	electron affinity (kcal/mol)
O=Cc1ccc2c(c1)[N]C=C2F	O=Cc1ccc2c(F)c[n-]c2c1	69.3